Computed positions (pm), relaxed positions (pm), forces (nN, ±0.014) and work on the way back, half of force times distance (zJ), distorted molecules. Atoms in the order of the SMILES, hydrogens last

**CC(=O)CCC(=O)C[C@@H](O)OC(C)=O**

atom x y z x0 y0 z0 Fx Fy Fz work
C1 -105.4 121.3 309.9 -105.4 121.3 309.9 -0.026 -0.011 0.008 0
C2 -112.1 72.9 167.7 -112.1 72.9 167.7 -0.042 0.061 -0.018 0
O3 -56.6 -28.6 131.3 -56.6 -28.6 131.3 0.009 -0.077 -0.008 0
C4 -190.8 157.7 70.0 -190.8 157.7 70.0 -0.017 -0.004 0.053 0
C5 -192.4 94.7 -68.0 -192.4 94.7 -68.0 0.009 0.020 0.007 0
C6 -52.1 86.2 -124.5 -52.1 86.2 -124.5 -0.010 -0.055 0.018 0
O7 25.9 178.0 -108.0 25.9 178.0 -108.0 -0.013 0.030 -0.016 0
C8 -17.0 -36.2 -205.5 -17.0 -36.2 -205.5 0.046 0.040 -0.117 0
C9 132.6 -59.1 -219.8 132.6 -59.1 -219.8 0.223 -0.059 0.607 0
O10 200.2 47.2 -275.1 200.2 47.2 -275.1 -0.032 0.042 -0.166 0
O11 188.4 -82.8 -88.5 188.4 -82.8 -88.5 0.636 2.489 -0.513 0
C12 167.6 -205.0 -36.6 167.6 -205.0 -36.6 13.623 19.186 13.816 0
C13 225.5 -215.8 101.0 225.5 -215.8 101.0 0.556 0.605 0.686 0
O14 115.1 -282.1 -87.6 107.9 -292.5 -94.5 -14.993 -22.226 -14.403 219
H15 -58.7 219.7 312.9 -58.7 219.7 312.9 0.015 0.024 -0.010 0
H16 -48.4 51.5 370.3 -48.4 51.5 370.3 0.014 -0.008 0.008 0
H17 -206.0 132.1 350.4 -206.0 132.1 350.4 0.001 0.001 0.001 0
H18 -144.1 256.4 66.5 -144.1 256.4 66.5 -0.005 0.002 -0.008 0
H19 -291.8 172.0 109.0 -291.8 172.0 109.0 0.032 -0.005 -0.023 0
H20 -237.4 -4.3 -65.0 -237.4 -4.3 -65.0 -0.009 -0.009 0.003 0
H21 -251.0 156.3 -136.5 -251.0 156.3 -136.5 -0.008 0.001 -0.002 0
H22 -60.5 -23.6 -305.1 -60.5 -23.6 -305.1 -0.030 0.002 0.013 0
H23 -63.0 -124.1 -160.8 -63.0 -124.1 -160.8 -0.045 0.023 0.007 0
H24 151.7 -147.0 -280.7 151.7 -147.0 -280.7 -0.005 -0.002 -0.115 0
H25 173.8 125.2 -224.4 173.8 125.2 -224.4 0.020 -0.042 0.024 0
H26 159.8 -161.9 169.1 159.8 -161.9 169.1 0.050 -0.001 0.050 0
H27 324.0 -170.0 104.7 324.0 -170.0 104.7 0.003 -0.018 0.131 0
H28 230.3 -320.3 129.9 230.3 -320.3 129.9 -0.005 -0.006 -0.036 0

Sum of the work: 219 zJ. Energy above the relaxed shape: 186 zJ

**O[C@@H](C[C@H]1CO1)[C@@H](O)OC(F)(F)F**

atom x y z x0 y0 z0 Fx Fy Fz work
O1 -135.5 -0.3 88.0 -135.5 -0.3 88.0 -0.206 0.022 -0.065 0
C2 -19.5 -9.2 7.6 -19.5 -9.2 7.6 0.165 -0.030 -0.091 0
C3 -36.8 60.6 -126.5 -36.8 60.6 -126.5 -0.071 0.028 0.089 0
C4 -146.4 4.5 -213.0 -146.4 4.5 -213.0 2.071 0.269 -1.182 0
C5 -195.2 -132.9 -204.4 -195.2 -132.9 -204.4 2.814 -4.472 -2.225 0
O6 -265.6 -33.4 -152.7 -271.7 -24.7 -148.2 -5.400 4.777 3.677 46
C7 91.5 58.2 87.6 91.5 58.2 87.6 0.020 0.005 -0.028 0
O8 50.0 178.1 140.1 50.0 178.1 140.1 -0.026 0.022 0.020 0
O9 127.2 -35.4 191.5 127.2 -35.4 191.5 0.008 -0.006 0.019 0
C10 254.0 -28.9 234.0 254.0 -28.9 234.0 0.029 0.015 -0.004 0
F11 288.9 91.7 278.5 288.9 91.7 278.5 -0.002 -0.023 -0.011 0
F12 269.8 -116.1 332.0 269.8 -116.1 332.0 -0.018 0.000 -0.011 0
F13 341.2 -60.1 136.5 341.2 -60.1 136.5 -0.015 0.004 0.027 0
H14 -211.9 -8.2 29.2 -211.9 -8.2 29.2 0.083 -0.031 0.135 0
H15 9.4 -113.7 -7.1 9.4 -113.7 -7.1 -0.025 0.018 0.001 0
H16 -56.8 166.5 -108.6 -56.8 166.5 -108.6 0.026 0.017 0.036 0
H17 56.9 54.3 -182.4 56.9 54.3 -182.4 -0.034 0.003 0.000 0
H18 -159.7 55.2 -307.9 -159.7 55.2 -307.9 -0.052 0.015 0.003 0
H19 -153.3 -200.9 -131.5 -153.3 -200.9 -131.5 0.344 -0.332 -0.169 0
H20 -240.4 -178.8 -291.3 -240.4 -178.8 -291.3 0.296 -0.311 -0.226 0
H21 179.3 76.6 26.0 179.3 76.6 26.0 -0.027 -0.005 0.006 0
H22 -40.9 163.7 169.7 -40.9 163.7 169.7 0.019 0.014 0.005 0

Sum of the work: 46 zJ. Energy above the relaxed shape: 41 zJ